## Computed deprotonation enthalpies (gas phase, 298.15 K, from a machine-learned potential, ±2 kJ/mol)

### CC(=O)NCOCOC(C)=O

| ion formed | atom | deprotonation enthalpy (kJ/mol) |
| --- | --- | --- |
| CC(=O)[N-]COCOC(C)=O | N | 1476.8 |
| [CH2-]C(=O)OCOCNC(C)=O | C | 1481.0 |
| [CH2-]C(=O)NCOCOC(C)=O | C | 1548.0 |

### CC(=O)NC1CC1c1ccccc1

| ion formed | atom | deprotonation enthalpy (kJ/mol) |
| --- | --- | --- |
| CC(=O)[N-]C1CC1c1ccccc1 | N | 1479.9 |
| [CH2-]C(=O)NC1CC1c1ccccc1 | C | 1554.6 |